# Isomers (computed, gas phase, 298.15 K)

## C6H10BrNO2 (±0.5 kcal/mol)

isomer	ΔH relative to the lowest isomer listed (kcal/mol)
O=C(O)N1CCC(Br)CC1	0.0
CC(=O)C[C@H](Br)NC(C)=O	8.4
CC(=O)N1CCO[C@H](Br)C1	23.3
O=C(NCBr)OCC1CC1	32.4
O=C1C[C@H](CO)CCN1Br	38.9
CC(=O)NC[C@H](Br)[C@H]1CO1	40.1
CN(C)CC(=O)/C=C(\O)Br	42.4
C=C(C)[C@H](Br)CC[N+](=O)[O-]	92.1

## C8H4F3N5OS (±0.3 kcal/mol)

isomer	ΔH relative to the lowest isomer listed (kcal/mol)
FC(F)(F)O/C(=C\c1nccnn1)c1cnsn1	0.0
FC(F)(F)O/C(=C/c1nccnn1)c1cnsn1	2.0

## C14H12FNO (±0.7 kcal/mol)

isomer	ΔH relative to the lowest isomer listed (kcal/mol)
O=C(NCF)c1cccc(-c2ccccc2)c1	0.0
O=C(N[C@H](F)c1ccccc1)c1ccccc1	1.1
O=C(CF)Nc1cccc(-c2ccccc2)c1	2.4
O=C(NCc1ccccc1)c1cccc(F)c1	4.6
O=C[C@H](Cc1ccc(F)cc1)c1ccncc1	23.9

## C9H12F3NO (±0.2 kcal/mol)

isomer	ΔH relative to the lowest isomer listed (kcal/mol)
C=CC/C=C\N[C@H](C=C)OC(F)(F)F	0.0
C=CC/C=C/N[C@H](C=C)OC(F)(F)F	1.0

## C11H10N2O2 (±0.7 kcal/mol)

isomer	ΔH relative to the lowest isomer listed (kcal/mol)
O=C(Nc1ccccc1)Nc1ccco1	0.0
C=C[C@H](Nc1ccc(C#N)cc1)C(=O)O	5.7
N#Cc1ccc(COC(=N)CC=O)cc1	18.9
N#CCOCOCc1ccc(C#N)cc1	32.3
O=N[C@H](Cc1ccco1)c1ccncc1	70.3

## C13H16N2O (±0.3 kcal/mol)

isomer	ΔH relative to the lowest isomer listed (kcal/mol)
C#CCC/C(=N\Cc1ccc(N)cc1)OC	0.0
C#CCC/C(=N/Cc1ccc(N)cc1)OC	4.6